**Binding of pairs of molecules (calculated, gas phase, best geometry found, against the relaxed molecules far apart, from a machine-learned potential, ±0.4 kJ/mol)**

pair                                                       interaction energy (kJ/mol)  closest contact
pyrrole (c1cc[nH]c1) with isobutane (CC(C)C)               -12                          C···H 2.84 Å
COCOCF with benzonitrile (N#Cc1ccccc1)                     -12                          O···H 2.60 Å
F[C@@H]1C=CC1 with acetaldehyde (CC=O)                     -17                          F···H 2.68 Å
NC[P@@H]S with tetrahydrofuran (C1CCOC1)                   -22                          H···O 2.07 Å
COCN(C)C with acetone (CC(C)=O)                            -22                          H···O 2.60 Å
CS/C=C/CBr with ethanol (CCO)                              -23                          H···H 2.49 Å
methyl formate (COC=O) with 2-hydroxypyridine (Oc1ccccn1)  -23                          O···H 1.88 Å
CS/C=C/Br with phenol (Oc1ccccc1)                          -26                          S···H 2.38 Å